**Calculated vibrations of CN(C)N(C(=O)O)S(C)(=O)=O, C4H10N2O4S (gas phase, harmonic)**

Harmonic vibrations (cm^-1): 60, 92, 112, 139, 199, 207, 216, 229, 256, 280, 318, 350, 391, 406, 437, 493, 538, 548, 578, 727, 741, 769, 802, 912, 980, 995, 1052, 1076, 1109, 1120, 1157, 1196, 1271, 1282, 1306, 1355, 1391, 1438, 1450, 1457, 1464, 1470, 1485, 1499, 1517, 1532, 1843, 3036, 3040, 3070, 3116, 3120, 3133, 3151, 3175, 3194, 3511
Zero-point energy: 4.451 eV
Entropy at 298.15 K (vibrations below 60 cm^-1 counted as 60): 446.2 J/(mol K)
Rotational constants (GHz): 1.307, 0.976, 0.729